# Computed reaction enthalpies from bond strengths (gas phase, 298.15 K, bond dissociation enthalpies in kcal/mol, ±0.5 kcal/mol)

CCc1ccc(O)o1 + Cl → Oc1ccc(CCCl)o1 + [H][H]; broken C-H in CCc1ccc(O)o1 102.0, Cl-H in Cl 103.0; formed C-Cl in Oc1ccc(CCCl)o1 85.3, H-H in [H][H] 104.1; ΔH 205.0 - 189.4 = 15.6 kcal/mol